Computed conformers (gas phase, atoms numbered as in the SMILES, hydrogens last, from a machine-learned potential, ±0.1 kcal/mol):

**CN(C(=O)c1cnc(C(/C=N\O)=N/O)o1)C(C)(C)C**

conformer: shape, ΔE (kcal/mol)
1: C1-N2-C3-O4 -148°; N2-C3-C5-C6 -161°; N7-C8-C9-C10 16°; C8-C9-C10-N11 62°; C10-N11-O12-H25 -177°, 0.00
2: C1-N2-C3-O4 -149°; N2-C3-C5-C6 -159°; N7-C8-C9-C10 151°; C8-C9-C10-N11 -46°; C10-N11-O12-H25 -176°, 0.31
3: C1-N2-C3-O4 149°; N2-C3-C5-C6 162°; N7-C8-C9-C10 3°; C8-C9-C10-N11 118°; C10-N11-O12-H25 -179°, 0.39
4: C1-N2-C3-O4 150°; N2-C3-C5-C6 164°; N7-C8-C9-C10 7°; C8-C9-C10-N11 -140°; C10-N11-O12-H25 -179°; hydrogen bond O14-H···O12 1.74 Å, 1.15
5: C1-N2-C3-O4 149°; N2-C3-C5-C6 -33°; N7-C8-C9-C10 -20°; C8-C9-C10-N11 -59°; C10-N11-O12-H25 178°, 1.81

**CN(C(=O)c1nnoc1[Si](C)(C)C)c1cnc(Cl)cc1OCCF**

1: C1-N2-C3-O4 -1°; N2-C3-C5-N6 13°; O8-C9-Si10-C11 112°; C1-N2-C14-C15 67°; C19-C20-O21-C22 11°, 0.00
2: C1-N2-C3-O4 -2°; N2-C3-C5-N6 9°; O8-C9-Si10-C11 -5°; C1-N2-C14-C15 74°; C19-C20-O21-C22 7°, 0.65
3: C1-N2-C3-O4 -2°; N2-C3-C5-N6 19°; O8-C9-Si10-C11 112°; C1-N2-C14-C15 76°; C19-C20-O21-C22 9°, 0.91
4: C1-N2-C3-O4 -2°; N2-C3-C5-N6 16°; O8-C9-Si10-C11 113°; C1-N2-C14-C15 75°; C19-C20-O21-C22 10°, 0.93
5: C1-N2-C3-O4 -4°; N2-C3-C5-N6 -2°; O8-C9-Si10-C11 118°; C1-N2-C14-C15 76°; C19-C20-O21-C22 21°, 1.43

**CN(C(=O)c1nnon1)C(C)(C)CSCC(C)(C)N**

1: C1-N2-C3-O4 168°; N2-C3-C5-N6 -65°; C1-N2-C10-C11 11°; N2-C10-C13-S14 57°; C10-C13-S14-C15 -94°, 0.00
2: C1-N2-C3-O4 -168°; N2-C3-C5-N6 -124°; C1-N2-C10-C11 -14°; N2-C10-C13-S14 -57°; C10-C13-S14-C15 89°, 0.01
3: C1-N2-C3-O4 158°; N2-C3-C5-N6 163°; C1-N2-C10-C11 29°; N2-C10-C13-S14 -54°; C10-C13-S14-C15 125°, 0.71
4: C1-N2-C3-O4 -176°; N2-C3-C5-N6 98°; C1-N2-C10-C11 -124°; N2-C10-C13-S14 -57°; C10-C13-S14-C15 108°, 0.84
5: C1-N2-C3-O4 -176°; N2-C3-C5-N6 -81°; C1-N2-C10-C11 -125°; N2-C10-C13-S14 -55°; C10-C13-S14-C15 -100°, 1.61

**CN([C@@H](C#N)[P@@](C)c1nccnn1)[C@@H](CO)S(=O)(=O)N[Si](C)(C)C**

1: C1-N2-C3-C4 -39°; N2-C3-P6-C7 74°; C3-P6-C8-N9 148°; C1-N2-C14-C15 -60°; N2-C14-C15-O16 67°; hydrogen bond O16-H···O19 2.09 Å, 0.00
2: C1-N2-C3-C4 85°; N2-C3-P6-C7 66°; C3-P6-C8-N9 -178°; C1-N2-C14-C15 -33°; N2-C14-C15-O16 -168°, 1.96
3: C1-N2-C3-C4 -40°; N2-C3-P6-C7 75°; C3-P6-C8-N9 -26°; C1-N2-C14-C15 -66°; N2-C14-C15-O16 -153°; hydrogen bond O16-H···O18 2.08 Å, 2.87
4: C1-N2-C3-C4 -46°; N2-C3-P6-C7 68°; C3-P6-C8-N9 2°; C1-N2-C14-C15 89°; N2-C14-C15-O16 -157°, 2.88
5: C1-N2-C3-C4 -53°; N2-C3-P6-C7 -93°; C3-P6-C8-N9 -126°; C1-N2-C14-C15 85°; N2-C14-C15-O16 -64°; hydrogen bond N20-H···N13 2.10 Å, 3.50

**CN([C@@H](C#N)[P@@](C)c1nccnn1)[C@H](CO)S(=O)(=O)N[Si](C)(C)C**

1: C1-N2-C3-C4 167°; N2-C3-P6-C7 177°; C3-P6-C8-N9 56°; C1-N2-C14-C15 76°; N2-C14-C15-O16 62°; hydrogen bond O16-H···N9 2.10 Å, 0.00
2: C1-N2-C3-C4 165°; N2-C3-P6-C7 176°; C3-P6-C8-N9 55°; C1-N2-C14-C15 74°; N2-C14-C15-O16 61°; hydrogen bond O16-H···N9 2.10 Å, 1.94
3: C1-N2-C3-C4 47°; N2-C3-P6-C7 166°; C3-P6-C8-N9 -107°; C1-N2-C14-C15 43°; N2-C14-C15-O16 155°; hydrogen bond O16-H···O18 2.04 Å, 3.01
4: C1-N2-C3-C4 175°; N2-C3-P6-C7 -31°; C3-P6-C8-N9 54°; C1-N2-C14-C15 73°; N2-C14-C15-O16 57°; hydrogen bond O16-H···N2 2.29 Å, 4.30
5: C1-N2-C3-C4 -11°; N2-C3-P6-C7 168°; C3-P6-C8-N9 47°; C1-N2-C14-C15 -151°; N2-C14-C15-O16 175°; hydrogen bond N20-H···O16 2.29 Å, 6.54

**CN([C@@H](C#N)[P@](C)c1nccnn1)[C@@H](CO)S(=O)(=O)N[Si](C)(C)C**

1: C1-N2-C3-C4 -48°; N2-C3-P6-C7 -174°; C3-P6-C8-N9 150°; C1-N2-C14-C15 -59°; N2-C14-C15-O16 -48°; hydrogen bond O16-H···N13 2.15 Å, 0.00
2: C1-N2-C3-C4 159°; N2-C3-P6-C7 -76°; C3-P6-C8-N9 130°; C1-N2-C14-C15 -41°; N2-C14-C15-O16 -55°, 1.54
3: C1-N2-C3-C4 59°; N2-C3-P6-C7 -99°; C3-P6-C8-N9 148°; C1-N2-C14-C15 -42°; N2-C14-C15-O16 -81°; hydrogen bond O16-H···N5 2.30 Å, 1.64
4: C1-N2-C3-C4 169°; N2-C3-P6-C7 -76°; C3-P6-C8-N9 133°; C1-N2-C14-C15 -42°; N2-C14-C15-O16 66°; hydrogen bond O16-H···O18 2.17 Å, 2.76